Dog cut from table salt, Na27Cl27, heated, 1.5 ps at each temperature, computed

| temperature (K) | bonds left from before heating | pieces | outcome |
| --- | --- | --- | --- |
| 300 | 97% | 1 | bends but holds |
| 700 | 89% | 2 | loses a piece |
| 1100 | 78% | 2 | loses a piece |
| 1600 | 64% | 2 | loses its order and sheds a piece |
| 2200 | 32% | 2 | loses its order and sheds a piece |

Pieces at the end of 700 K: Na26Cl27 and Na

Giraffe cut from copper, Cu66

Root-mean-square spreads of the atoms along three axes (Å): as cut 6.6 × 3.8 × 1.6, relaxed 3.5 × 2.3 × 1.9

Energy released: 38.7 eV, error not measured

Octopus cut from silicon, H16Si10, heated, 1.5 ps at each temperature

| temperature (K) | bonds left from before heating | pieces | outcome |
| --- | --- | --- | --- |
| 300 | 100% | 1 | holds its shape |
| 700 | 100% | 1 | holds its shape |
| 1100 | 100% | 1 | holds its shape |
| 1600 | 100% | 1 | holds its shape |
| 2200 | 100% | 1 | holds its shape |

Ring cut from diamond, C94H112, heated, 1.5 ps at each temperature

temperature (K)  bonds left from before heating  pieces  outcome
300              100%                            1       holds its shape
700              100%                            1       holds its shape
1100             100%                            1       holds its shape
1600             100%                            1       holds its shape
2200             100%                            1       holds its shape